Computed isomers of C7H11NO2 (gas phase, 298.15 K, ±0.5 kcal/mol)

isomer            enthalpy above the lowest of these (kcal/mol)
C#CCN(C)C(=O)COC  31.8
C=C(C)COCOCC#N    15.6
NCCC=C=CCC(=O)O   0.0